# Bond dissociation enthalpies of NC(=O)C1CCC(=O)O1 (calculated, gas phase, 298.15 K, ±2 kJ/mol)

| bond | radicals formed | bond dissociation enthalpy (kJ/mol) |
| --- | --- | --- |
| C-N | [NH2] + O=[C]C1CCC(=O)O1 | 432 |
| C-C | N[C]=O + O=C1CC[CH]O1 | 362 |
| N-H | [NH]C(=O)C1CCC(=O)O1 + [H] | 487 |
| C-H | NC(=O)[C]1CCC(=O)O1 + [H] | 378 |
| C-H | NC(=O)C1[CH]CC(=O)O1 + [H] | 415 |
| C-H | NC(=O)C1C[CH]C(=O)O1 + [H] | 397 |